# Proton affinities (computed, isolated molecules, 298.15 K, ±0.5 kcal/mol)

## C=CC(SC=CC(F)(F)F)c1ccco1

ion formed: atom | proton affinity (kcal/mol)
C=CC([SH+]C=CC(F)(F)F)c1ccco1: S | 194.0

## CC#CC(F)COC

CC#CC(F)C[OH+]C: O | 194.2

## O=[N+]([O-])N1CCOCC1

O=[N+]([O-])[NH+]1CCOCC1: N | 193.4
O=[N+]([O-])N1CC[OH+]CC1: O | 182.7